Castle cut from gallium nitride, Ga14N14, calculated

Root-mean-square spreads of the atoms along three axes (Å): as cut 3.5 × 2.5 × 1.3, relaxed 3.3 × 2.4 × 0.9

Energy released: 20.8 eV, ±2%